**Proton affinities of CC(OO)N(C)C, calculated (gas phase, 298.15 K, from a machine-learned potential, ±0.4 kcal/mol)**

ion formed: atom, proton affinity (kcal/mol)
- CC(OO)[NH+](C)C: N, 227.1